## Computed isomers of C7H15N2O2P (isolated molecules, 298.15 K, machine-learned potential, ±0.2 kcal/mol)

isomer: ΔH relative to the lowest isomer listed (kcal/mol)
- CP(C)CNC(=O)[C@@H](N)[C@H]1CO1: 0.2
- CP(C)CNC(=O)[C@@H](N)[C@@H]1CO1: 0.0